Calculated conformers (gas phase, atoms numbered as in the SMILES, hydrogens last, machine-learned potential, ±0.1 kcal/mol)

C[S@@](=O)[C@H]1CC(=O)OC1=O

conformer: shape; energy above the lowest (kcal/mol)
1: C1-S2-C4-C5 -69°; 0.00
2: C1-S2-C4-C5 -171°; 0.05
3: C1-S2-C4-C5 79°; 4.67

CC(=O)CC(=O)N[C@@]1(S)C[C@@](Br)(C(=O)Nc2ncno2)[C@@H](N)S1

conformer: shape | energy above the lowest (kcal/mol)
1: C1-C2-C4-C5 -45°; C2-C4-C5-O6 -70°; C4-C5-N7-C8 176°; C5-N7-C8-S9 70°; N7-C8-S9-H30 -62°; hydrogen bond N7-H···O14 2.04 Å; hydrogen bond N15-H···N22 1.85 Å | 0.00
2: C1-C2-C4-C5 -150°; C2-C4-C5-O6 159°; C4-C5-N7-C8 -173°; C5-N7-C8-S9 176°; N7-C8-S9-H30 56°; hydrogen bond N7-H···O3 1.92 Å; hydrogen bond N22-H···O6 2.00 Å | 0.02
3: C1-C2-C4-C5 144°; C2-C4-C5-O6 -145°; C4-C5-N7-C8 -172°; C5-N7-C8-S9 178°; N7-C8-S9-H30 51°; hydrogen bond N7-H···O3 1.92 Å; hydrogen bond N22-H···O6 2.04 Å; hydrogen bond N22-H···O14 2.25 Å | 3.13
4: C1-C2-C4-C5 43°; C2-C4-C5-O6 45°; C4-C5-N7-C8 -167°; C5-N7-C8-S9 -71°; N7-C8-S9-H30 -64°; hydrogen bond N15-H···N22 2.10 Å | 6.41
5: C1-C2-C4-C5 160°; C2-C4-C5-O6 -170°; C4-C5-N7-C8 175°; C5-N7-C8-S9 -61°; N7-C8-S9-H30 -139°; hydrogen bond N7-H···O3 1.93 Å | 7.06

CC(=O)CC(=O)N[C@@]1(S)C[C@@](Br)(C(=O)Nc2ncno2)[C@H](N)S1

1: C1-C2-C4-C5 -153°; C2-C4-C5-O6 160°; C4-C5-N7-C8 -172°; C5-N7-C8-S9 174°; N7-C8-S9-H30 54°; hydrogen bond N7-H···O3 1.93 Å; hydrogen bond N15-H···N22 1.95 Å | 0.00
2: C1-C2-C4-C5 151°; C2-C4-C5-O6 -156°; C4-C5-N7-C8 176°; C5-N7-C8-S9 -67°; N7-C8-S9-H30 56°; hydrogen bond N7-H···O3 1.94 Å; hydrogen bond N15-H···N22 1.98 Å | 0.68
3: C1-C2-C4-C5 151°; C2-C4-C5-O6 -149°; C4-C5-N7-C8 -177°; C5-N7-C8-S9 65°; N7-C8-S9-H30 -61°; hydrogen bond N7-H···O3 1.92 Å; hydrogen bond N15-H···N22 1.98 Å | 1.05
4: C1-C2-C4-C5 53°; C2-C4-C5-O6 28°; C4-C5-N7-C8 179°; C5-N7-C8-S9 -67°; N7-C8-S9-H30 57°; hydrogen bond N15-H···N22 1.99 Å | 4.09
5: C1-C2-C4-C5 59°; C2-C4-C5-O6 20°; C4-C5-N7-C8 -171°; C5-N7-C8-S9 64°; N7-C8-S9-H30 -61°; hydrogen bond N15-H···N22 1.99 Å | 4.83

CC(=O)CC(=O)N[C@@]1(S)C[C@](Br)(C(=O)Nc2ncno2)[C@@H](N)S1

1: C1-C2-C4-C5 155°; C2-C4-C5-O6 -159°; C4-C5-N7-C8 177°; C5-N7-C8-S9 68°; N7-C8-S9-H30 -60°; hydrogen bond N7-H···O3 1.91 Å; hydrogen bond N15-H···N22 1.96 Å | 0.00
2: C1-C2-C4-C5 -154°; C2-C4-C5-O6 156°; C4-C5-N7-C8 -178°; C5-N7-C8-S9 65°; N7-C8-S9-H30 -67°; hydrogen bond N7-H···O3 1.90 Å; hydrogen bond N15-H···N22 1.97 Å | 1.19
3: C1-C2-C4-C5 -43°; C2-C4-C5-O6 -40°; C4-C5-N7-C8 179°; C5-N7-C8-S9 -63°; N7-C8-S9-H30 57°; hydrogen bond N15-H···N22 1.99 Å | 1.52
4: C1-C2-C4-C5 -159°; C2-C4-C5-O6 164°; C4-C5-N7-C8 -174°; C5-N7-C8-S9 -174°; N7-C8-S9-H30 175°; hydrogen bond N7-H···O3 1.87 Å; hydrogen bond N22-H···O6 1.92 Å | 4.08
5: C1-C2-C4-C5 -146°; C2-C4-C5-O6 150°; C4-C5-N7-C8 179°; C5-N7-C8-S9 -57°; N7-C8-S9-H30 -135°; hydrogen bond N7-H···O3 1.95 Å | 5.06

CC(=O)CC(=O)N[C@@]1(S)C[C@](Br)(C(=O)Nc2ncno2)[C@H](N)S1

1: C1-C2-C4-C5 139°; C2-C4-C5-O6 -139°; C4-C5-N7-C8 -174°; C5-N7-C8-S9 172°; N7-C8-S9-H30 61°; hydrogen bond N7-H···O3 1.96 Å; hydrogen bond N15-H···N22 1.86 Å | 0.00
2: C1-C2-C4-C5 141°; C2-C4-C5-O6 -139°; C4-C5-N7-C8 -172°; C5-N7-C8-S9 178°; N7-C8-S9-H30 -142°; hydrogen bond N7-H···O3 1.95 Å; hydrogen bond N22-H···O14 2.17 Å | 3.37
3: C1-C2-C4-C5 63°; C2-C4-C5-O6 15°; C4-C5-N7-C8 -168°; C5-N7-C8-S9 171°; N7-C8-S9-H30 62°; hydrogen bond N15-H···N22 1.99 Å | 3.96
4: C1-C2-C4-C5 -150°; C2-C4-C5-O6 155°; C4-C5-N7-C8 -178°; C5-N7-C8-S9 -68°; N7-C8-S9-H30 -66°; hydrogen bond N7-H···O3 1.93 Å | 4.73
5: C1-C2-C4-C5 56°; C2-C4-C5-O6 26°; C4-C5-N7-C8 -173°; C5-N7-C8-S9 -68°; N7-C8-S9-H30 57°; hydrogen bond N22-H···O14 2.29 Å | 5.46

CCOc1cc(NC(C)=O)cc2ncc(CN)nc12

1: C1-C2-O3-C4 79°; C2-O3-C4-C5 2°; C5-C6-N7-C8 0°; C6-N7-C8-C9 177°; C14-C15-C16-N17 168° | 0.00
2: C1-C2-O3-C4 -79°; C2-O3-C4-C5 -2°; C5-C6-N7-C8 5°; C6-N7-C8-C9 177°; C14-C15-C16-N17 48° | 0.49
3: C1-C2-O3-C4 79°; C2-O3-C4-C5 1°; C5-C6-N7-C8 -9°; C6-N7-C8-C9 180°; C14-C15-C16-N17 151° | 0.50
4: C1-C2-O3-C4 -180°; C2-O3-C4-C5 0°; C5-C6-N7-C8 -2°; C6-N7-C8-C9 -177°; C14-C15-C16-N17 67° | 1.70
5: C1-C2-O3-C4 77°; C2-O3-C4-C5 6°; C5-C6-N7-C8 -178°; C6-N7-C8-C9 -179°; C14-C15-C16-N17 163° | 1.84